Effects of one substituent (calculated, isolated molecules, 298.15 K, from a machine-learned potential, ±2 kJ/mol)

Bond dissociation enthalpy:

substituent,molecule,product,bond dissociation enthalpy (kJ/mol)
isopropyl,CSC1CC(=O)N(C(C)C)C1,CSC1[CH]N(C(C)C)C(=O)C1 + [H],377
methyl,CSC1CC(=O)N(C)C1,CSC1[CH]N(C)C(=O)C1 + [H],378
benzyl,CSC1CC(=O)N(Cc2ccccc2)C1,CSC1[CH]N(Cc2ccccc2)C(=O)C1 + [H],378
aminomethyl,CSC1CC(=O)N(CN)C1,CSC1[CH]N(CN)C(=O)C1 + [H],378
dimethylamino,CSC1CC(=O)N(N(C)C)C1,CSC1[CH]N(N(C)C)C(=O)C1 + [H],381
H,CSC1CNC(=O)C1,CSC1[CH]NC(=O)C1 + [H],382
amino,CSC1CC(=O)N(N)C1,CSC1[CH]N(N)C(=O)C1 + [H],383
hydroxy,CSC1CC(=O)N(O)C1,CSC1[CH]N(O)C(=O)C1 + [H],383
cyclopropyl,CSC1CC(=O)N(C2CC2)C1,CSC1[CH]N(C2CC2)C(=O)C1 + [H],384
vinyl,C=CN1CC(SC)CC1=O,C=CN1[CH]C(SC)CC1=O + [H],385
hydroxymethyl,CSC1CC(=O)N(CO)C1,CSC1[CH]N(CO)C(=O)C1 + [H],386
methylthio,CSC1CC(=O)N(SC)C1,CSC1[CH]N(SC)C(=O)C1 + [H],386
methoxy,CON1CC(SC)CC1=O,CON1[CH]C(SC)CC1=O + [H],388
fluoro,CSC1CC(=O)N(F)C1,CSC1[CH]N(F)C(=O)C1 + [H],390
formyl,CSC1CC(=O)N(C=O)C1,CSC1[CH]N(C=O)C(=O)C1 + [H],391
trifluoromethyl,CSC1CC(=O)N(C(F)(F)F)C1,CSC1[CH]N(C(F)(F)F)C(=O)C1 + [H],391
carbamoyl,CSC1CC(=O)N(C(N)=O)C1,CSC1[CH]N(C(N)=O)C(=O)C1 + [H],392
cyano,CSC1CC(=O)N(C#N)C1,CSC1[CH]N(C#N)C(=O)C1 + [H],393
acetamido,CSC1CC(=O)N(NC(C)=O)C1,CSC1[CH]N(NC(C)=O)C(=O)C1 + [H],393
methylsulfonyl,CSC1CC(=O)N(S(C)(=O)=O)C1,CSC1[CH]N(S(C)(=O)=O)C(=O)C1 + [H],396

substituent,molecule,product,bond dissociation enthalpy (kJ/mol)
formyl,CS(=O)(=O)CCCCCC=O,CS(=O)(=O)CCCC[CH]C=O + [H],373
ethynyl,C#CCCCCCS(C)(=O)=O,C#C[CH]CCCCS(C)(=O)=O + [H],374
methylthio,CSCCCCCS(C)(=O)=O,CS[CH]CCCCS(C)(=O)=O + [H],384
acetyl,CC(=O)CCCCCS(C)(=O)=O,CC(=O)[CH]CCCCS(C)(=O)=O + [H],384
cyano,CS(=O)(=O)CCCCCC#N,CS(=O)(=O)CCCC[CH]C#N + [H],385
dimethylamino,CN(C)CCCCCS(C)(=O)=O,CN(C)[CH]CCCCS(C)(=O)=O + [H],387
mercapto,CS(=O)(=O)CCCCCS,CS(=O)(=O)CCCC[CH]S + [H],391
carboxy,CS(=O)(=O)CCCCCC(=O)O,CS(=O)(=O)CCCC[CH]C(=O)O + [H],395
nitro,CS(=O)(=O)CCCCC[N+](=O)[O-],CS(=O)(=O)CCCC[CH][N+](=O)[O-] + [H],400
carbamoyl,CS(=O)(=O)CCCCCC(N)=O,CS(=O)(=O)CCCC[CH]C(N)=O + [H],403
hydroxymethyl,CS(=O)(=O)CCCCCCO,CS(=O)(=O)CCCC[CH]CO + [H],404
acetoxy,CC(=O)OCCCCCS(C)(=O)=O,CC(=O)O[CH]CCCCS(C)(=O)=O + [H],406
chloro,CS(=O)(=O)CCCCCCl,CS(=O)(=O)CCCC[CH]Cl + [H],407
methylsulfonyl,CS(=O)(=O)CCCCCS(C)(=O)=O,CS(=O)(=O)[CH]CCCCS(C)(=O)=O + [H],411
methyl,CCCCCCS(C)(=O)=O,C[CH]CCCCS(C)(=O)=O + [H],413
ethyl,CCCCCCCS(C)(=O)=O,CC[CH]CCCCS(C)(=O)=O + [H],414
isopropyl,CC(C)CCCCCS(C)(=O)=O,CC(C)[CH]CCCCS(C)(=O)=O + [H],416
fluoro,CS(=O)(=O)CCCCCF,CS(=O)(=O)CCCC[CH]F + [H],417
aminomethyl,CS(=O)(=O)CCCCCCN,CS(=O)(=O)CCCC[CH]CN + [H],417
H,CCCCCS(C)(=O)=O,[CH2]CCCCS(C)(=O)=O + [H],425

Hydrolysis of the C(=O)-N bond with O:

substituent,molecule,product,reaction enthalpy (kJ/mol)
amino,C#CCNC(=O)OCN,C#CCN + NCOC(=O)O,26
aminomethyl,C#CCNC(=O)OCCN,C#CCN + NCCOC(=O)O,26
tert-butyl,C#CCNC(=O)OCC(C)(C)C,C#CCN + CC(C)(C)COC(=O)O,27
ethyl,C#CCNC(=O)OCCC,C#CCN + CCCOC(=O)O,27
methyl,C#CCNC(=O)OCC,C#CCN + CCOC(=O)O,27
H,C#CCNC(=O)OC,C#CCN + COC(=O)O,27
isopropyl,C#CCNC(=O)OCC(C)C,C#CCN + CC(C)COC(=O)O,28
benzyl,C#CCNC(=O)OCCc1ccccc1,C#CCN + O=C(O)OCCc1ccccc1,28
dimethylamino,C#CCNC(=O)OCN(C)C,C#CCN + CN(C)COC(=O)O,29
methoxy,C#CCNC(=O)OCOC,C#CCN + COCOC(=O)O,30
ethynyl,C#CCNC(=O)OCC#C,C#CCN + C#CCOC(=O)O,30
mercapto,C#CCNC(=O)OCS,C#CCN + O=C(O)OCS,30
hydroxymethyl,C#CCNC(=O)OCCO,C#CCN + O=C(O)OCCO,31
acetyl,C#CCNC(=O)OCC(C)=O,C#CCN + CC(=O)COC(=O)O,31
formyl,C#CCNC(=O)OCC=O,C#CCN + O=CCOC(=O)O,31
acetoxy,C#CCNC(=O)OCOC(C)=O,C#CCN + CC(=O)OCOC(=O)O,32
fluoro,C#CCNC(=O)OCF,C#CCN + O=C(O)OCF,32
methylthio,C#CCNC(=O)OCSC,C#CCN + CSCOC(=O)O,33
nitro,C#CCNC(=O)OC[N+](=O)[O-],C#CCN + O=C(O)OC[N+](=O)[O-],36
methylsulfonyl,C#CCNC(=O)OCS(C)(=O)=O,C#CCN + CS(=O)(=O)COC(=O)O,37